**Computed conformers (gas phase, atoms numbered as in the SMILES, hydrogens last, machine-learned potential, ±0.4 kJ/mol)**

C1CCC[C@H](O[C@]23CCCC[C@@H]2CCN3)NCC1:

conformer: shape | ΔE (kJ/mol)
1: C4-C5-O6-C7 146°; C5-O6-C7-C8 -77°; O6 on C7 axial; N15 on C7 equatorial; C13 on C12 equatorial | 0.0
2: C4-C5-O6-C7 168°; C5-O6-C7-C8 -52°; O6 on C7 axial; N15 on C7 equatorial; C13 on C12 equatorial; hydrogen bond N15-H···N16 2.25 Å | 14.3
3: C4-C5-O6-C7 134°; C5-O6-C7-C8 -84°; O6 on C7 axial; N15 on C7 equatorial; C13 on C12 equatorial | 21.8

CC(=O)OCOB(O)O:

1: C1-C2-O4-C5 -180°; C2-O4-C5-O6 91°; O4-C5-O6-B7 -103°; C5-O6-B7-O8 14°; O6-B7-O8-H15 16°; hydrogen bond O8-H···O3 1.84 Å | 0.0
2: C1-C2-O4-C5 179°; C2-O4-C5-O6 92°; O4-C5-O6-B7 -103°; C5-O6-B7-O8 13°; O6-B7-O8-H15 16°; hydrogen bond O8-H···O3 1.85 Å | 2.4
3: C1-C2-O4-C5 -176°; C2-O4-C5-O6 84°; O4-C5-O6-B7 89°; C5-O6-B7-O8 -176°; O6-B7-O8-H15 1° | 4.9

C#CCC(=O)Nc1cccc(C(C)(C)C)c1:

1: C2-C3-C4-O5 -179°; C3-C4-N6-C7 -180°; C4-N6-C7-C8 180°; C10-C11-C12-C13 -119° | 0.0
2: C2-C3-C4-O5 179°; C3-C4-N6-C7 180°; C4-N6-C7-C8 -178°; C10-C11-C12-C13 -177° | 1.0
3: C2-C3-C4-O5 -180°; C3-C4-N6-C7 -180°; C4-N6-C7-C8 0°; C10-C11-C12-C13 -179° | 1.3
4: C2-C3-C4-O5 180°; C3-C4-N6-C7 -179°; C4-N6-C7-C8 -1°; C10-C11-C12-C13 -119° | 1.8

OC[C@H]1C[C@H]2SCC[C@H]2CN1:

1: H12-O1-C2-C3 44°; O1-C2-C3-C4 -180°; hydrogen bond O1-H···N11 2.23 Å | 0.0
2: H12-O1-C2-C3 -55°; O1-C2-C3-C4 -75°; hydrogen bond O1-H···N11 2.26 Å | 6.0
3: H12-O1-C2-C3 175°; O1-C2-C3-C4 177° | 9.3
4: H12-O1-C2-C3 61°; O1-C2-C3-C4 -171° | 9.3
5: H12-O1-C2-C3 40°; O1-C2-C3-C4 177°; hydrogen bond O1-H···N11 2.25 Å | 9.6

OC[C@H]1C[C@H]2SCC[C@@H]2CN1:

1: H12-O1-C2-C3 38°; O1-C2-C3-C4 177°; C2 on C3 equatorial; S6 on C5 equatorial; C8 on C9 equatorial; hydrogen bond O1-H···N11 2.24 Å | 0.0
2: H12-O1-C2-C3 171°; O1-C2-C3-C4 177°; C2 on C3 equatorial; S6 on C5 equatorial; C8 on C9 equatorial | 2.2
3: H12-O1-C2-C3 -73°; O1-C2-C3-C4 178°; C2 on C3 equatorial; S6 on C5 equatorial; C8 on C9 equatorial | 3.4
4: H12-O1-C2-C3 94°; O1-C2-C3-C4 -178°; C2 on C3 equatorial; S6 on C5 equatorial; C8 on C9 equatorial | 4.8
5: H12-O1-C2-C3 76°; O1-C2-C3-C4 -66°; C2 on C3 equatorial; S6 on C5 equatorial; C8 on C9 equatorial | 7.5

O=S(=O)(NCc1ccccc1)c1cccc(Br)c1:

1: O1-S2-N4-C5 24°; S2-N4-C5-C6 69°; N4-C5-C6-C7 58°; O1-S2-C12-C13 174° | 0.0
2: O1-S2-N4-C5 157°; S2-N4-C5-C6 69°; N4-C5-C6-C7 56°; O1-S2-C12-C13 -137° | 2.6
3: O1-S2-N4-C5 52°; S2-N4-C5-C6 83°; N4-C5-C6-C7 66°; O1-S2-C12-C13 7° | 3.0
4: O1-S2-N4-C5 177°; S2-N4-C5-C6 171°; N4-C5-C6-C7 -64°; O1-S2-C12-C13 -23° | 6.8